A molecule relaxed and distorted, calculated positions (Å). Atoms in the order of the SMILES, hydrogens last

CO[C@](O)(CCO)c1ccc(C(F)(F)F)cc1:

Relaxed:
C1: at (-2.135, -0.097, 1.780)
O2: at (-1.750, 0.906, 0.852)
C3: at (-0.352, 1.009, 0.655)
O4: at (0.323, 1.205, 1.864)
C5: at (-0.168, 2.200, -0.289)
C6: at (-0.807, 3.478, 0.212)
O7: at (-0.163, 3.853, 1.437)
C8: at (0.197, -0.254, 0.013)
C9: at (-0.526, -0.869, -1.009)
C10: at (-0.034, -2.004, -1.637)
C11: at (1.192, -2.530, -1.243)
C12: at (1.754, -3.727, -1.949)
F13: at (0.793, -4.510, -2.454)
F14: at (2.499, -4.485, -1.136)
F15: at (2.542, -3.371, -2.975)
C16: at (1.920, -1.925, -0.227)
C17: at (1.422, -0.788, 0.399)
H18: at (-1.682, 0.078, 2.753)
H19: at (-1.855, -1.092, 1.429)
H20: at (-3.216, -0.037, 1.861)
H21: at (0.222, 2.140, 2.088)
H22: at (-0.610, 1.951, -1.254)
H23: at (0.902, 2.349, -0.439)
H24: at (-0.674, 4.267, -0.529)
H25: at (-1.870, 3.317, 0.381)
H26: at (-0.673, 4.548, 1.853)
H27: at (-1.488, -0.466, -1.295)
H28: at (-0.602, -2.483, -2.421)
H29: at (2.868, -2.344, 0.081)
H30: at (1.974, -0.317, 1.198)

2.454 eV higher:
C1: at (-2.141, -0.071, 1.818)
O2: at (-1.707, 0.952, 0.829)
C3: at (-0.387, 1.095, 0.659)
O4: at (0.306, 1.192, 1.802)
C5: at (-0.117, 2.225, -0.319)
C6: at (-0.768, 3.551, 0.243)
O7: at (-0.165, 3.933, 1.404)
C8: at (0.262, -0.216, 0.042)
C9: at (-0.526, -0.855, -1.060)
C10: at (-0.051, -1.970, -1.704)
C11: at (1.173, -2.507, -1.234)
C12: at (1.770, -3.780, -1.936)
F13: at (0.870, -4.547, -2.507)
F14: at (2.439, -4.491, -1.220)
F15: at (2.567, -3.318, -2.971)
C16: at (1.975, -1.894, -0.249)
C17: at (1.424, -0.829, 0.398)
H18: at (-1.646, 0.074, 2.731)
H19: at (-1.879, -1.024, 1.439)
H20: at (-3.212, -0.062, 1.810)
H21: at (0.240, 2.188, 2.082)
H22: at (-0.588, 1.947, -1.305)
H23: at (0.865, 2.441, -0.439)
H24: at (-0.654, 4.285, -0.540)
H25: at (-1.852, 3.298, 0.441)
H26: at (-0.670, 4.526, 1.774)
H27: at (-1.469, -0.397, -1.319)
H28: at (-0.502, -2.521, -2.389)
H29: at (2.857, -2.347, 0.020)
H30: at (2.039, -0.278, 1.188)